Calculated deprotonation enthalpies (gas phase, 298.15 K, ±0.5 kcal/mol)

CC(=O)Nc1ncccc1C(C)C

ion formed: atom, deprotonation enthalpy (kcal/mol)
CC(=O)[N-]c1ncccc1C(C)C: N, 348.6
[CH2-]C(=O)Nc1ncccc1C(C)C: C, 365.1

CC(=O)Nc1ncccc1C(N)=O

CC(=O)[N-]c1ncccc1C(N)=O: N, 334.9
CC(=O)Nc1ncccc1C([NH-])=O: N, 338.1
[CH2-]C(=O)Nc1ncccc1C(N)=O: C, 357.5

CC(=O)Nc1ncccc1CN

CC(=O)[N-]c1ncccc1CN: N, 346.8
[CH2-]C(=O)Nc1ncccc1CN: C, 363.6

CC(=O)Nc1ncccc1CO

CC(=O)[N-]c1ncccc1CO: N, 341.8
[CH2-]C(=O)Nc1ncccc1CO: C, 357.5

CC(=O)Nc1ncccc1Cc1ccccc1

CC(=O)[N-]c1ncccc1Cc1ccccc1: N, 347.8
[CH2-]C(=O)Nc1ncccc1Cc1ccccc1: C, 363.8

CC(=O)Nc1ncccc1Cl

CC(=O)[N-]c1ncccc1Cl: N, 347.5
[CH2-]C(=O)Nc1ncccc1Cl: C, 365.6

CC(=O)Nc1ncccc1O

CC(=O)Nc1ncccc1[O-]: O, 336.6
CC(=O)[N-]c1ncccc1O: N, 341.2
[CH2-]C(=O)Nc1ncccc1O: C, 352.2

CC(=O)Oc1cccnc1C

[CH2-]C(=O)Oc1cccnc1C: C, 360.1

CC(=O)Oc1cccnc1C(C)C

[CH2-]C(=O)Oc1cccnc1C(C)C: C, 357.9

CC(=O)Oc1cccnc1C(F)(F)F

[CH2-]C(=O)Oc1cccnc1C(F)(F)F: C, 352.4

CC(=O)Oc1cccnc1CN

[CH2-]C(=O)Oc1cccnc1CN: C, 356.1
CC(=O)Oc1cccnc1C[NH-]: N, 382.3

CC(=O)Oc1cccnc1CO

[CH2-]C(=O)Oc1cccnc1CO: C, 353.6
CC(=O)Oc1cccnc1C[O-]: O, 365.3